**Calculated enthalpies of homolysis (isolated molecules, 298.15 K, some bonds left out, ±0.5 kcal/mol)**

C=CC(c1ccc(Cl)cc1)S(C)=O

| bond | radicals formed | enthalpy of homolysis (kcal/mol) |
| --- | --- | --- |
| C-S | C=C[CH]c1ccc(Cl)cc1 + C[S]=O | 32.6 |
| C-S | C=CC([S]=O)c1ccc(Cl)cc1 + [CH3] | 55.4 |
| C-H | C=C[C](c1ccc(Cl)cc1)S(C)=O + [H] | 81.3 |
| C-C | C=C[CH]S(C)=O + Clc1cc[c]cc1 | 89.2 |
| C-C | [CH]=C + CS(=O)[CH]c1ccc(Cl)cc1 | 90.5 |
| C-Cl | C=CC(c1cc[c]cc1)S(C)=O + [Cl] | 96.9 |
| C-H | [CH2]S(=O)C(C=C)c1ccc(Cl)cc1 + [H] | 101.6 |
| C-H | C=[C]C(c1ccc(Cl)cc1)S(C)=O + [H] | 107.2 |
| C-H | [CH]=CC(c1ccc(Cl)cc1)S(C)=O + [H] | 111.5 |
| C-H | C=CC(c1[c]cc(Cl)cc1)S(C)=O + [H] | 113.1 |
| C-H | C=CC(c1c[c]c(Cl)cc1)S(C)=O + [H] | 114.6 |

CC1CC(=O)N(N)C1

| bond | radicals formed | enthalpy of homolysis (kcal/mol) |
| --- | --- | --- |
| N-N | CC1C[N]C(=O)C1 + [NH2] | 76.0 |
| N-H | CC1CC(=O)N([NH])C1 + [H] | 82.2 |
| C-C | [CH3] + NN1C[CH]CC1=O | 88.5 |
| C-H | CC1[CH]N(N)C(=O)C1 + [H] | 93.7 |
| C-H | CC1[CH]C(=O)N(N)C1 + [H] | 95.3 |
| C-H | C[C]1CC(=O)N(N)C1 + [H] | 96.6 |
| C-H | [CH2]C1CC(=O)N(N)C1 + [H] | 101.8 |

CC(C)(C)CC=CC(N)=O

| bond | radicals formed | enthalpy of homolysis (kcal/mol) |
| --- | --- | --- |
| C-C | C[C](C)C + [CH2]C=CC(N)=O | 70.9 |
| C-H | CC(C)(C)[CH]C=CC(N)=O + [H] | 86.7 |
| C-C | [CH3] + C[C](C)CC=CC(N)=O | 87.5 |
| C-N | CC(C)(C)CC=C[C]=O + [NH2] | 97.6 |
| C-C | [CH]=CCC(C)(C)C + N[C]=O | 100.2 |
| C-C | [CH2]C(C)(C)C + [CH]=CC(N)=O | 102.3 |
| C-H | CC(C)(C)C[C]=CC(N)=O + [H] | 107.5 |
| C-H | CC(C)(C)CC=[C]C(N)=O + [H] | 110.2 |
| N-H | CC(C)(C)CC=CC([NH])=O + [H] | 111.1 |

OC1CCC(S)CC1

| bond | radicals formed | enthalpy of homolysis (kcal/mol) |
| --- | --- | --- |
| C-S | OC1CC[CH]CC1 + [SH] | 74.9 |
| S-H | OC1CCC([S])CC1 + [H] | 87.8 |
| C-H | OC1CC[C](S)CC1 + [H] | 93.5 |
| C-H | O[C]1CCC(S)CC1 + [H] | 94.2 |
| C-O | [OH] + SC1CC[CH]CC1 | 95.8 |
| C-H | OC1C[CH]C(S)CC1 + [H] | 98.6 |
| C-H | OC1[CH]CC(S)CC1 + [H] | 100.1 |
| O-H | [O]C1CCC(S)CC1 + [H] | 105.9 |

CP(C)c1ccc2cnoc2c1

| bond | radicals formed | enthalpy of homolysis (kcal/mol) |
| --- | --- | --- |
| C-P | [CH3] + C[P]c1ccc2cnoc2c1 | 70.6 |
| C-P | C[P]C + [c]1ccc2cnoc2c1 | 85.5 |
| C-H | [CH2]P(C)c1ccc2cnoc2c1 + [H] | 97.4 |
| C-H | CP(C)c1[c]cc2cnoc2c1 + [H] | 112.5 |
| C-H | CP(C)c1c[c]c2cnoc2c1 + [H] | 113.4 |
| C-H | CP(C)c1[c]c2oncc2cc1 + [H] | 114.1 |
| C-H | CP(C)c1ccc2[c]noc2c1 + [H] | 116.5 |

NC(=O)C1(Cl)CCCC1

| bond | radicals formed | enthalpy of homolysis (kcal/mol) |
| --- | --- | --- |
| C-Cl | NC(=O)[C]1CCCC1 + [Cl] | 76.9 |
| C-C | N[C]=O + Cl[C]1CCCC1 | 83.4 |
| C-H | NC(=O)C1(Cl)[CH]CCC1 + [H] | 96.5 |
| C-H | NC(=O)C1(Cl)C[CH]CC1 + [H] | 97.0 |
| C-N | [NH2] + O=[C]C1(Cl)CCCC1 | 102.1 |
| N-H | [NH]C(=O)C1(Cl)CCCC1 + [H] | 114.3 |

C=Cc1cnc[nH]1

| bond | radicals formed | enthalpy of homolysis (kcal/mol) |
| --- | --- | --- |
| N-H | C=CC1=CN=C[N]1 + [H] | 90.8 |
| C-H | C=[C]c1cnc[nH]1 + [H] | 104.5 |
| C-H | [CH]=Cc1cnc[nH]1 + [H] | 110.9 |
| C-H | C=Cc1cn[c][nH]1 + [H] | 116.7 |
| C-H | C=Cc1[c]nc[nH]1 + [H] | 117.4 |
| C-C | [CH]=C + [c]1cnc[nH]1 | 125.3 |

c1ccc(COc2ccccc2)cc1

| bond | radicals formed | enthalpy of homolysis (kcal/mol) |
| --- | --- | --- |
| C-O | [CH2]c1ccccc1 + [O]c1ccccc1 | 54.2 |
| C-H | [CH](Oc1ccccc1)c1ccccc1 + [H] | 84.7 |
| C-C | [c]1ccccc1 + [CH2]Oc1ccccc1 | 100.2 |
| C-O | [O]Cc1ccccc1 + [c]1ccccc1 | 101.7 |
| C-H | [c]1cccc(OCc2ccccc2)c1 + [H] | 112.4 |
| C-H | [c]1ccccc1OCc1ccccc1 + [H] | 112.5 |
| C-H | [c]1ccccc1COc1ccccc1 + [H] | 112.5 |
| C-H | [c]1cccc(COc2ccccc2)c1 + [H] | 112.6 |
| C-H | [c]1ccc(COc2ccccc2)cc1 + [H] | 112.9 |
| C-H | [c]1ccc(OCc2ccccc2)cc1 + [H] | 113.6 |